Calculated conformers (gas phase, atoms numbered as in the SMILES, hydrogens last, ±0.1 kcal/mol)

**CSC=C=Cc1ccc(C)cc1**

conformer: shape, energy above the lowest (kcal/mol)
1: C1-S2-C3-C4 1°; C4-C5-C6-C7 -179°, 0.00
2: C1-S2-C3-C4 -2°; C4-C5-C6-C7 -180°, 0.01
3: C1-S2-C3-C4 -1°; C4-C5-C6-C7 -1°, 0.06
4: C1-S2-C3-C4 143°; C4-C5-C6-C7 -179°, 2.62
5: C1-S2-C3-C4 -145°; C4-C5-C6-C7 175°, 2.71

**CSC=C=Cc1ccncc1**

1: C1-S2-C3-C4 -1°; C4-C5-C6-C7 179°, 0.00
2: C1-S2-C3-C4 -147°; C4-C5-C6-C7 -179°, 2.57

**C[Si](C)(C)C=C=CC(F)F**

1: C1-Si2-C5-C6 121°; C6-C7-C8-F9 120°, 0.00
2: C1-Si2-C5-C6 176°; C6-C7-C8-F9 119°, 0.75
3: C1-Si2-C5-C6 -174°; C6-C7-C8-F9 -124°, 0.75
4: C1-Si2-C5-C6 -119°; C6-C7-C8-F9 -124°, 1.16

**C[Si](C)(C)C=C=CC=O**

1: C1-Si2-C5-C6 -177°; C6-C7-C8-O9 -180°, 0.00
2: C1-Si2-C5-C6 2°; C6-C7-C8-O9 4°, 1.51